Geometry of CO[C@@]1(O)Cc2c(OC(F)(F)F)cnc(C)c2[C@@H]1CCO, C13H16F3NO4 (computed, isolated molecules, Å, at the energy minimum)

37
C13H16F3NO4
H 1.4552 -0.1819 1.3180
H 3.1178 -0.3500 -2.1991
H 2.4015 -3.7313 0.6667
H -2.2992 -1.9563 2.7058
C 0.6681 0.4564 -0.5690
O 0.7272 -3.4100 1.7475
C -1.3895 0.4316 0.6495
N 1.1751 1.9095 -2.3832
H 2.4819 -1.6176 -0.4841
O -1.2370 -1.8971 0.4481
F -1.9959 4.5565 -1.8933
C -2.7313 3.4520 -2.0158
H 3.4370 0.3822 -0.6258
C 3.0043 0.5600 -1.6093
H -2.4143 0.1729 0.3938
H -1.4048 1.1501 1.4713
H -1.4897 -1.3221 4.1593
H 0.9202 -2.3557 -0.7559
H -0.3163 3.1338 -3.0854
C 1.5447 -1.8807 0.0031
H -2.3038 -0.2114 3.0430
C -0.0716 2.3870 -2.3452
H -0.7209 -2.6921 0.6566
C -0.9902 1.9685 -1.3940
F -3.9640 3.7270 -1.6355
C 0.8651 -0.6025 0.4964
C 1.5635 0.9712 -1.5132
H 2.5431 -2.4195 1.8359
H 3.5580 1.3523 -2.1050
C -1.7212 -1.1302 3.1164
C -0.6098 0.9908 -0.4945
O -0.4714 -0.9955 2.4469
F -2.7518 3.1284 -3.3082
H 0.4114 -2.7272 2.3550
O -2.2863 2.4465 -1.2378
C -0.5841 -0.8156 1.0419
C 1.8793 -2.8802 1.0991

Rotational constants (GHz): 0.540, 0.182, 0.146